Computed reaction energies (gas phase, 298.15 K, ±0.5 to 1 kcal/mol)

{"reaction": "CC(C)(C)CNC(=O)NCc1ccccc1 + ClCl (chlorine) = CC(C)(C)CNC(=O)NCc1ccccc1Cl + Cl (hydrogen chloride)", "type": "chlorination of the aromatic ring", "heat_of_reaction_kcal_per_mol": -29.9, "gibbs_energy_of_reaction_kcal_per_mol": -29.3}
{"reaction": "CC(C)(C)CNC(=O)NCc1ccccc1 + C (methane) = CC (ethane) + CC(C)CNC(=O)NCc1ccccc1", "type": "exchange of groups with methane", "heat_of_reaction_kcal_per_mol": 5.8, "gibbs_energy_of_reaction_kcal_per_mol": 4.1}
{"reaction": "CC(C)(C)CNC(=O)NCc1ccccc1 + ClCl (chlorine) = CC(C)(C)CNC(=O)NC(Cl)c1ccccc1 + Cl (hydrogen chloride)", "type": "chlorination of a saturated carbon", "heat_of_reaction_kcal_per_mol": -29.7, "gibbs_energy_of_reaction_kcal_per_mol": -29.7}
{"reaction": "CC(C)(C)CNC(=O)NCc1ccccc1 + O[N+](=O)[O-] (nitric acid) = CC(C)(C)CNC(=O)NCc1cccc([N+](=O)[O-])c1 + O (water)", "type": "nitration of the aromatic ring with nitric acid", "heat_of_reaction_kcal_per_mol": -30.4, "gibbs_energy_of_reaction_kcal_per_mol": -29.0}
{"reaction": "OCC=CCOO + [H][H] (hydrogen) = OCCCCOO", "type": "hydrogenation of the C=C bond", "heat_of_reaction_kcal_per_mol": -30.9, "gibbs_energy_of_reaction_kcal_per_mol": -22.4}
{"reaction": "OCC=CCOO + Cl (hydrogen chloride) = OCC(Cl)CCOO", "type": "addition of hydrogen chloride to the C=C bond", "heat_of_reaction_kcal_per_mol": -17.2, "gibbs_energy_of_reaction_kcal_per_mol": -8.0}
{"reaction": "OCC=CCOO + ClCl (chlorine) = OOCC=CC(O)Cl + Cl (hydrogen chloride)", "type": "chlorination of a saturated carbon", "heat_of_reaction_kcal_per_mol": -32.3, "gibbs_energy_of_reaction_kcal_per_mol": -33.6}
{"reaction": "OCC=CCOO + Br (hydrogen bromide) = OCCC(Br)COO", "type": "addition of hydrogen bromide to the C=C bond", "heat_of_reaction_kcal_per_mol": -18.5, "gibbs_energy_of_reaction_kcal_per_mol": -8.4}
{"reaction": "CC(C)n1ncc(C(=O)O)n1 + CN (methylamine) = CNC(=O)c1cnn(C(C)C)n1 + O (water)", "type": "condensation of the acid with methylamine", "heat_of_reaction_kcal_per_mol": -10.1, "gibbs_energy_of_reaction_kcal_per_mol": -9.7}
{"reaction": "CC(C)n1ncc(C(=O)O)n1 + O[N+](=O)[O-] (nitric acid) = CC(C)n1nc(C(=O)O)c([N+](=O)[O-])n1 + O (water)", "type": "nitration of the aromatic ring with nitric acid", "heat_of_reaction_kcal_per_mol": -18.2, "gibbs_energy_of_reaction_kcal_per_mol": -17.0}
{"reaction": "CC(C)n1ncc(C(=O)O)n1 = CC(C)n1nccn1 + O=C=O (carbon dioxide)", "type": "loss of carbon dioxide", "heat_of_reaction_kcal_per_mol": -6.1, "gibbs_energy_of_reaction_kcal_per_mol": -16.8}
{"reaction": "CC(C)n1ncc(C(=O)O)n1 + ClCl (chlorine) = CC(C)(Cl)n1ncc(C(=O)O)n1 + Cl (hydrogen chloride)", "type": "chlorination of a saturated carbon", "heat_of_reaction_kcal_per_mol": -28.4, "gibbs_energy_of_reaction_kcal_per_mol": -27.3}
{"reaction": "C#Cc1cccc(C(=O)NCCN)c1 + C (methane) = C#Cc1cccc(C(=O)NC)c1 + CCN (ethylamine)", "type": "exchange of groups with methane", "heat_of_reaction_kcal_per_mol": 6.6, "gibbs_energy_of_reaction_kcal_per_mol": 3.8}
{"reaction": "C#Cc1cccc(C(=O)NCCN)c1 + O[N+](=O)[O-] (nitric acid) = C#Cc1cc(C(=O)NCCN)ccc1[N+](=O)[O-] + O (water)", "type": "nitration of the aromatic ring with nitric acid", "heat_of_reaction_kcal_per_mol": -24.7, "gibbs_energy_of_reaction_kcal_per_mol": -23.2}
{"reaction": "C#Cc1cccc(C(=O)NCCN)c1 + [H][H] (hydrogen) = C=Cc1cccc(C(=O)NCCN)c1", "type": "hydrogenation of the C#C bond to C=C", "heat_of_reaction_kcal_per_mol": -40.9, "gibbs_energy_of_reaction_kcal_per_mol": -32.1}
{"reaction": "C#Cc1cccc(C(=O)NCCN)c1 + O[N+](=O)[O-] (nitric acid) = C#Cc1cccc(C(=O)NCCN)c1[N+](=O)[O-] + O (water)", "type": "nitration of the aromatic ring with nitric acid", "heat_of_reaction_kcal_per_mol": -22.0, "gibbs_energy_of_reaction_kcal_per_mol": -20.3}
{"reaction": "CN(C)CNS(=O)(=O)CO = CN(C)CNS(=O)(=O)C=O + [H][H] (hydrogen)", "type": "loss of hydrogen from the alcohol", "heat_of_reaction_kcal_per_mol": 27.1, "gibbs_energy_of_reaction_kcal_per_mol": 18.2}
{"reaction": "CN(C)CNS(=O)(=O)CO + ClCl (chlorine) = CN(C)C(Cl)NS(=O)(=O)CO + Cl (hydrogen chloride)", "type": "chlorination of a saturated carbon", "heat_of_reaction_kcal_per_mol": -31.8, "gibbs_energy_of_reaction_kcal_per_mol": -31.8}
{"reaction": "CN(C)CNS(=O)(=O)CO + ClCl (chlorine) = CN(C)CNS(=O)(=O)C(O)Cl + Cl (hydrogen chloride)", "type": "chlorination of a saturated carbon", "heat_of_reaction_kcal_per_mol": -32.3, "gibbs_energy_of_reaction_kcal_per_mol": -30.9}